**Calculated bond dissociation enthalpy by substituent (isolated molecules, 298.15 K, machine-learned potential, ±0.5 kcal/mol)**

substituent	molecule	product	bond dissociation enthalpy (kcal/mol)
mercapto	CC(C)(CS)C(F)(F)F	CC(C)([CH]S)C(F)(F)F + [H]	95.0
trifluoromethyl	CC(C)(CC(F)(F)F)C(F)(F)F	CC(C)([CH]C(F)(F)F)C(F)(F)F + [H]	101.7
tert-butyl	CC(C)(C)CC(C)(C)C(F)(F)F	CC(C)(C)[CH]C(C)(C)C(F)(F)F + [H]	98.5
aminomethyl	CC(C)(CCN)C(F)(F)F	CC(C)([CH]CN)C(F)(F)F + [H]	99.4
methoxy	COCC(C)(C)C(F)(F)F	CO[CH]C(C)(C)C(F)(F)F + [H]	96.0
hydroxy	CC(C)(CO)C(F)(F)F	CC(C)([CH]O)C(F)(F)F + [H]	95.9
nitro	CC(C)(C[N+](=O)[O-])C(F)(F)F	CC(C)([CH][N+](=O)[O-])C(F)(F)F + [H]	98.7
acetamido	CC(=O)NCC(C)(C)C(F)(F)F	CC(=O)N[CH]C(C)(C)C(F)(F)F + [H]	94.6
vinyl	C=CCC(C)(C)C(F)(F)F	C=C[CH]C(C)(C)C(F)(F)F + [H]	86.1
ethyl	CCCC(C)(C)C(F)(F)F	CC[CH]C(C)(C)C(F)(F)F + [H]	99.4
bromo	CC(C)(CBr)C(F)(F)F	CC(C)([CH]Br)C(F)(F)F + [H]	99.6
methoxycarbonyl	COC(=O)CC(C)(C)C(F)(F)F	COC(=O)[CH]C(C)(C)C(F)(F)F + [H]	95.4

substituent	molecule	product	bond dissociation enthalpy (kcal/mol)
chloro	NCc1cscc1Cl	NCc1[c]scc1Cl + [H]	117.7
mercapto	NCc1cscc1S	NCc1[c]scc1S + [H]	117.3
amino	NCc1cscc1N	NCc1[c]scc1N + [H]	117.5
cyclopropyl	NCc1cscc1C1CC1	NCc1[c]scc1C1CC1 + [H]	117.3
cyano	N#Cc1cscc1CN	N#Cc1cs[c]c1CN + [H]	118.4
fluoro	NCc1cscc1F	NCc1[c]scc1F + [H]	117.8
acetyl	CC(=O)c1cscc1CN	CC(=O)c1cs[c]c1CN + [H]	117.9
carboxy	NCc1cscc1C(=O)O	NCc1[c]scc1C(=O)O + [H]	117.7
acetamido	CC(=O)Nc1cscc1CN	CC(=O)Nc1cs[c]c1CN + [H]	117.6
aminomethyl	NCc1cscc1CN	NCc1[c]scc1CN + [H]	117.3
dimethylamino	CN(C)c1cscc1CN	CN(C)c1cs[c]c1CN + [H]	117.2
isopropyl	CC(C)c1cscc1CN	CC(C)c1cs[c]c1CN + [H]	117.5

substituent	molecule	product	bond dissociation enthalpy (kcal/mol)
allyl	C=CCCCS(C)=O	C=CC[CH]CS(C)=O + [H]	98.1
formyl	CS(=O)CCC=O	CS(=O)C[CH]C=O + [H]	89.6
dimethylphosphino	CP(C)CCS(C)=O	CP(C)[CH]CS(C)=O + [H]	93.8
trimethylsilyl	CS(=O)CC[Si](C)(C)C	CS(=O)C[CH][Si](C)(C)C + [H]	96.0
hydroxymethyl	CS(=O)CCCO	CS(=O)C[CH]CO + [H]	96.5
methylsulfonyl	CS(=O)CCS(C)(=O)=O	CS(=O)C[CH]S(C)(=O)=O + [H]	98.4
fluoro	CS(=O)CCF	CS(=O)C[CH]F + [H]	97.8
4-methylphenyl	Cc1ccc(CCS(C)=O)cc1	Cc1ccc([CH]CS(C)=O)cc1 + [H]	86.8
H	CCS(C)=O	[CH2]CS(C)=O + [H]	100.3
2-thienyl	CS(=O)CCc1cccs1	CS(=O)C[CH]c1cccs1 + [H]	84.6
bromo	CS(=O)CCBr	CS(=O)C[CH]Br + [H]	97.0
methylthio	CSCCS(C)=O	CS[CH]CS(C)=O + [H]	90.6